Conformers, calculated (gas phase, atoms numbered as in the SMILES, hydrogens last, machine-learned potential, ±0.4 kJ/mol):

**O=C(c1ccccc1)c1ccnnc1**

conformer: shape | relative energy (kJ/mol)
- 1: O1-C2-C3-C4 -151°; O1-C2-C9-C10 29° | 0.0
- 2: O1-C2-C3-C4 25°; O1-C2-C9-C10 -145° | 1.4

**O=C(c1ccccc1)c1nccc2nncnc12**

- 1: O1-C2-C3-C4 -174°; O1-C2-C9-N10 -112° | 0.0
- 2: O1-C2-C3-C4 -5°; O1-C2-C9-N10 115° | 0.1
- 3: O1-C2-C3-C4 180°; O1-C2-C9-N10 -108° | 0.1

**O=C(c1ccccc1)c1nccn1C(F)F**

- 1: O1-C2-C3-C4 -17°; O1-C2-C9-N10 163°; C12-N13-C14-F15 36° | 0.0
- 2: O1-C2-C3-C4 -160°; O1-C2-C9-N10 -160°; C12-N13-C14-F15 -42° | 0.1
- 3: O1-C2-C3-C4 161°; O1-C2-C9-N10 164°; C12-N13-C14-F15 87° | 0.9
- 4: O1-C2-C3-C4 -17°; O1-C2-C9-N10 160°; C12-N13-C14-F15 -111° | 20.9

**O=C(c1ccccc1)c1nnno1**

- 1: O1-C2-C3-C4 171°; O1-C2-C9-N10 154° | 0.0
- 2: O1-C2-C3-C4 4°; O1-C2-C9-N10 67° | 6.0

**O=C(c1ccccc1)c1nnon1**

- 1: O1-C2-C3-C4 -12°; O1-C2-C9-N10 -25° | 0.0
- 2: O1-C2-C3-C4 166°; O1-C2-C9-N10 142° | 3.6

**O=C(c1ccccc1)c1onnc1Cc1ccccn1**

- 1: O1-C2-C3-C4 -13°; O1-C2-C9-O10 135°; N12-C13-C14-C15 106°; C13-C14-C15-C16 -144° | 0.0
- 2: O1-C2-C3-C4 -18°; O1-C2-C9-O10 158°; N12-C13-C14-C15 117°; C13-C14-C15-C16 124° | 2.5
- 3: O1-C2-C3-C4 158°; O1-C2-C9-O10 159°; N12-C13-C14-C15 116°; C13-C14-C15-C16 120° | 2.5
- 4: O1-C2-C3-C4 -18°; O1-C2-C9-O10 161°; N12-C13-C14-C15 110°; C13-C14-C15-C16 112° | 2.8
- 5: O1-C2-C3-C4 20°; O1-C2-C9-O10 -158°; N12-C13-C14-C15 80°; C13-C14-C15-C16 78° | 3.4